Conformers, computed (isolated molecules, atoms numbered as in the SMILES, hydrogens last, ±0.4 kJ/mol):

**CS[C@H]1C[C@@H](CCc2c3c(cn2C(N)=O)CCNC3)[C@H]1N**

conformer: shape, ΔE (kJ/mol)
1: C1-S2-C3-C4 175°; C4-C5-C6-C7 -166°; C5-C6-C7-C8 -50°; C6-C7-C8-C9 107°; C11-N12-C13-N14 -18°, 0.00
2: C1-S2-C3-C4 70°; C4-C5-C6-C7 -178°; C5-C6-C7-C8 57°; C6-C7-C8-C9 -99°; C11-N12-C13-N14 -12°, 6.41
3: C1-S2-C3-C4 -25°; C4-C5-C6-C7 -166°; C5-C6-C7-C8 -50°; C6-C7-C8-C9 106°; C11-N12-C13-N14 -17°, 6.46
4: C1-S2-C3-C4 178°; C4-C5-C6-C7 -79°; C5-C6-C7-C8 54°; C6-C7-C8-C9 -100°; C11-N12-C13-N14 -12°, 7.70
5: C1-S2-C3-C4 178°; C4-C5-C6-C7 -65°; C5-C6-C7-C8 -179°; C6-C7-C8-C9 -102°; C11-N12-C13-N14 17°, 10.15

**CS[C@H]1C[C@H](CN)CS[C@]1(CNc1ncn[nH]1)NCCO**

1: C1-S2-C3-C4 85°; C4-C5-C6-N7 173°; C5-C6-N7-H31 65°; S9-C10-C11-N12 -67°; C10-C11-N12-C13 -86°; S2 on C3 axial; C6 on C5 equatorial; C11 on C10 equatorial; N18 on C10 axial; hydrogen bond O21-H···N18 2.30 Å, 0.00
2: C1-S2-C3-C4 134°; C4-C5-C6-N7 -59°; C5-C6-N7-H31 -158°; S9-C10-C11-N12 -175°; C10-C11-N12-C13 -174°; S2 on C3 axial; C6 on C5 equatorial; C11 on C10 equatorial; N18 on C10 axial, 12.64
3: C1-S2-C3-C4 -36°; C4-C5-C6-N7 175°; C5-C6-N7-H31 69°; S9-C10-C11-N12 -59°; C10-C11-N12-C13 -177°; S2 on C3 equatorial; C6 on C5 axial; C11 on C10 axial; N18 on C10 equatorial, 17.91
4: C1-S2-C3-C4 -55°; C4-C5-C6-N7 58°; C5-C6-N7-H31 -172°; S9-C10-C11-N12 -177°; C10-C11-N12-C13 139°; hydrogen bond N17-H···O21 1.93 Å, 20.30
5: C1-S2-C3-C4 -54°; C4-C5-C6-N7 64°; C5-C6-N7-H31 -76°; S9-C10-C11-N12 -65°; C10-C11-N12-C13 -100°; S2 on C3 axial; C6 on C5 equatorial; C11 on C10 equatorial; N18 on C10 axial, 30.17

**CS[C@H]1C[C@@H](CN)CS[C@]1(CNc1ncn[nH]1)NCCO**

1: C1-S2-C3-C4 79°; C4-C5-C6-N7 -57°; C5-C6-N7-H31 -70°; S9-C10-C11-N12 -38°; C10-C11-N12-C13 -89°; hydrogen bond N17-H···N18 1.92 Å; hydrogen bond O21-H···N16 2.23 Å, 0.00
2: C1-S2-C3-C4 -29°; C4-C5-C6-N7 61°; C5-C6-N7-H31 160°; S9-C10-C11-N12 -170°; C10-C11-N12-C13 -157°; S2 on C3 equatorial; C6 on C5 equatorial; C11 on C10 axial; N18 on C10 equatorial, 6.99
3: C1-S2-C3-C4 69°; C4-C5-C6-N7 60°; C5-C6-N7-H31 -60°; S9-C10-C11-N12 -171°; C10-C11-N12-C13 -136°; S2 on C3 equatorial; C6 on C5 equatorial; C11 on C10 axial; N18 on C10 equatorial, 13.11
4: C1-S2-C3-C4 155°; C4-C5-C6-N7 -62°; C5-C6-N7-H31 -77°; S9-C10-C11-N12 -56°; C10-C11-N12-C13 -178°, 14.15
5: C1-S2-C3-C4 143°; C4-C5-C6-N7 68°; C5-C6-N7-H31 -82°; S9-C10-C11-N12 61°; C10-C11-N12-C13 -107°; hydrogen bond N12-H···N7 2.16 Å; hydrogen bond N18-H···O21 2.30 Å, 19.11

**CS[C@H]1C[C@@H](CSc2ncsc2NO)C[C@H]1CN**

1: C1-S2-C3-C4 172°; C4-C5-C6-S7 -59°; C5-C6-S7-C8 -60°; C6-S7-C8-N9 -65°; S11-C12-N13-O14 63°, 0.00
2: C1-S2-C3-C4 74°; C4-C5-C6-S7 178°; C5-C6-S7-C8 58°; C6-S7-C8-N9 65°; S11-C12-N13-O14 -60°, 0.94
3: C1-S2-C3-C4 67°; C4-C5-C6-S7 -83°; C5-C6-S7-C8 63°; C6-S7-C8-N9 -96°; S11-C12-N13-O14 70°, 5.66
4: C1-S2-C3-C4 -52°; C4-C5-C6-S7 66°; C5-C6-S7-C8 -83°; C6-S7-C8-N9 -36°; S11-C12-N13-O14 46°, 8.88
5: C1-S2-C3-C4 179°; C4-C5-C6-S7 -180°; C5-C6-S7-C8 64°; C6-S7-C8-N9 -78°; S11-C12-N13-O14 57°, 12.26